Acidities of FC(F)(F)c1ncc(S)cn1 (computed, gas phase, 298.15 K, ±0.02 eV):

ion formed,atom,deprotonation enthalpy (eV)
FC(F)(F)c1ncc([S-])cn1,S,13.829